# Bond lengths and angles, computed (isolated molecules, atoms numbered as in the SMILES, hydrogens last)

## N/C=C/C=C/C=C/F

bond   length (Å)
N1-C2  1.387
C2=C3  1.345
C3-C4  1.442
C4=C5  1.348
C5-C6  1.446
C6=C7  1.332
C7-F8  1.344

angle     value (degrees)
N1-C2-C3  125.6
C2-C3-C4  122.5
C3-C4-C5  124.6
C4-C5-C6  123.3
C5-C6-C7  122.7
C6-C7-F8  121.3

## N/C=C/C=C\C=C\F

bond   length (Å)
N1-C2  1.385
C2=C3  1.345
C3-C4  1.444
C4=C5  1.350
C5-C6  1.448
C6=C7  1.332
C7-F8  1.343

angle     value (degrees)
N1-C2-C3  125.7
C2-C3-C4  121.7
C3-C4-C5  126.8
C4-C5-C6  125.4
C5-C6-C7  121.9
C6-C7-F8  121.4

## N/C=C/C=C/C=C/N

bond   length (Å)
N1-C2  1.393
C2=C3  1.344
C3-C4  1.444
C4=C5  1.348
C5-C6  1.444
C6=C7  1.344
C7-N8  1.393

angle     value (degrees)
N1-C2-C3  125.5
C2-C3-C4  123.0
C3-C4-C5  124.4
C4-C5-C6  124.4
C5-C6-C7  123.0
C6-C7-N8  125.6

## N/C=C/C=C\C=C\N

bond   length (Å)
N1-C2  1.392
C2=C3  1.344
C3-C4  1.446
C4=C5  1.351
C5-C6  1.446
C6=C7  1.344
C7-N8  1.392

angle     value (degrees)
N1-C2-C3  125.6
C2-C3-C4  122.2
C3-C4-C5  126.5
C4-C5-C6  126.5
C5-C6-C7  122.2
C6-C7-N8  125.6

## N\C=C/C=C/C=C\N

bond   length (Å)
N1-C2  1.391
C2=C3  1.347
C3-C4  1.443
C4=C5  1.351
C5-C6  1.442
C6=C7  1.347
C7-N8  1.391

angle     value (degrees)
N1-C2-C3  126.2
C2-C3-C4  125.3
C3-C4-C5  124.1
C4-C5-C6  124.1
C5-C6-C7  125.3
C6-C7-N8  126.3